Isomers, computed (isolated molecules, 298.15 K)

C12H23N5O6S (±0.04 eV)

isomer,enthalpy above the lowest of these (eV)
CN[C@H]([C@H](O)OC)N(Cc1cc[nH]n1)[C@H](C)[C@@H](C(=O)O)S(N)(=O)=O,0.000
NN[C@H]1OCC[C@H]2[C@H]1C[C@H](S(N)(=O)=O)O[C@@H]2C(=O)N[C@@H]1COCN1,0.416

C14H18BrN (±0.03 eV)

isomer,enthalpy above the lowest of these (eV)
CC(C)(C)[C@H](Br)CCc1ccc(C#N)cc1,0.000
Br/C(=C\C1CCCC1)[C@H]1CCc2cc[nH]c21,1.058

C17H22N4O2S (±0.015 eV)

isomer,enthalpy above the lowest of these (eV)
ON[C@H]1C[C@@H](/C=C/c2ccn(COc3cccc(S)c3)n2)CCN1,0.000
ON[C@H]1C[C@@H](/C=C\c2ccn(COc3cccc(S)c3)n2)CCN1,0.022
ON[C@H]1C[C@H](/C=C/c2ccn(COc3cccc(S)c3)n2)CCN1,0.053
ON[C@H]1C[C@H](/C=C\c2ccn(COc3cccc(S)c3)n2)CCN1,0.131

C8H14O2S (±0.009 eV)

isomer,enthalpy above the lowest of these (eV)
C1COCO[C@H]2CCS[C@H]2C1,0.000
C1COCO[C@H]2CCS[C@@H]2C1,0.079

C4H3BN4O2 (±0.02 eV)

isomer,enthalpy above the lowest of these (eV)
N#Cc1nncnc1B(O)O,0.000
N#COB(O)c1cnncn1,0.792

C6H10FNO (±0.008 eV)

isomer,enthalpy above the lowest of these (eV)
C/N=C(\CF)CC(C)=O,0.000
C/N=C(/CF)CC(C)=O,0.013

C12H16N2O (±0.011 eV)

isomer,enthalpy above the lowest of these (eV)
C=C(C)C/C(=N\Cc1ccncc1)OC,0.000
C=C(C)C/C(=N/Cc1ccncc1)OC,0.171

C7H13FOS (±0.009 eV)

isomer,enthalpy above the lowest of these (eV)
OC[C@H]1CC[C@@H](F)[C@@H](S)C1,0.000
OC[C@H]1CC[C@H](F)[C@@H](S)C1,0.005
OC[C@H]1CC[C@@H](F)[C@H](S)C1,0.040
OC[C@H]1CC[C@H](F)[C@H](S)C1,0.046